Calculated conformers (isolated molecules, atoms numbered as in the SMILES, hydrogens last, ±0.1 kcal/mol)

**CSc1cncc(NC[C@@H]2CS[C@@H]3C[C@H]([Si](C)(C)C)O[C@@H]23)c1O**

conformer: shape, energy above the lowest (kcal/mol)
1: C1-S2-C3-C4 94°; C6-C7-N8-C9 -21°; C7-N8-C9-C10 -169°; N8-C9-C10-C11 179°; C14-C15-Si16-C17 -180°; hydrogen bond N8-H···O20 2.11 Å, 0.00
2: C1-S2-C3-C4 87°; C6-C7-N8-C9 -22°; C7-N8-C9-C10 105°; N8-C9-C10-C11 61°; C14-C15-Si16-C17 66°, 0.36
3: C1-S2-C3-C4 91°; C6-C7-N8-C9 25°; C7-N8-C9-C10 64°; N8-C9-C10-C11 177°; C14-C15-Si16-C17 -180°, 0.94
4: C1-S2-C3-C4 122°; C6-C7-N8-C9 62°; C7-N8-C9-C10 68°; N8-C9-C10-C11 -178°; C14-C15-Si16-C17 59°; hydrogen bond O23-H···O20 1.74 Å, 1.77
5: C1-S2-C3-C4 -119°; C6-C7-N8-C9 70°; C7-N8-C9-C10 70°; N8-C9-C10-C11 -177°; C14-C15-Si16-C17 178°; hydrogen bond O23-H···O20 1.75 Å, 2.41

**CSc1cncc(NC[C@@H]2CS[C@@H]3C[C@H]([Si](C)(C)C)O[C@H]23)c1O**

1: C1-S2-C3-C4 91°; C6-C7-N8-C9 18°; C7-N8-C9-C10 178°; N8-C9-C10-C11 54°; C14-C15-Si16-C17 -60°; hydrogen bond N8-H···O20 2.01 Å, 0.00
2: C1-S2-C3-C4 92°; C6-C7-N8-C9 28°; C7-N8-C9-C10 62°; N8-C9-C10-C11 168°; C14-C15-Si16-C17 -179°, 0.77
3: C1-S2-C3-C4 90°; C6-C7-N8-C9 -27°; C7-N8-C9-C10 -60°; N8-C9-C10-C11 -59°; C14-C15-Si16-C17 -62°, 1.93
4: C1-S2-C3-C4 90°; C6-C7-N8-C9 13°; C7-N8-C9-C10 -86°; N8-C9-C10-C11 -64°; C14-C15-Si16-C17 59°, 2.23

**COc1ccc(CC=C=CCC(C)=O)cc1**

1: C1-O2-C3-C4 -3°; C5-C6-C7-C8 77°; C6-C7-C8-C9 8°; C9-C10-C11-C12 108°; C10-C11-C12-C13 38°, 0.00
2: C1-O2-C3-C4 172°; C5-C6-C7-C8 -88°; C6-C7-C8-C9 -16°; C9-C10-C11-C12 -123°; C10-C11-C12-C13 158°, 0.48
3: C1-O2-C3-C4 -1°; C5-C6-C7-C8 107°; C6-C7-C8-C9 115°; C9-C10-C11-C12 128°; C10-C11-C12-C13 -172°, 2.95
4: C1-O2-C3-C4 0°; C5-C6-C7-C8 111°; C6-C7-C8-C9 119°; C9-C10-C11-C12 134°; C10-C11-C12-C13 -167°, 2.95

**C(=C/[C@@H]1CC[C@H]2CCC[C@@H]2N1)/CCc1nn[nH]n1**

1: C1-C2-C3-C4 -118°; C2-C1-C12-C13 102°; C1-C12-C13-C14 -72°; C12-C13-C14-N15 -59°; C2 on C3 equatorial; C7 on C6 equatorial; C9 on C10 equatorial, 0.00
2: C1-C2-C3-C4 -124°; C2-C1-C12-C13 103°; C1-C12-C13-C14 -180°; C12-C13-C14-N15 78°; C2 on C3 equatorial; C7 on C6 equatorial; C9 on C10 equatorial, 1.88
3: C1-C2-C3-C4 -115°; C2-C1-C12-C13 -98°; C1-C12-C13-C14 -178°; C12-C13-C14-N15 86°; C2 on C3 equatorial; C7 on C6 equatorial; C9 on C10 equatorial, 2.17
4: C1-C2-C3-C4 -128°; C2-C1-C12-C13 100°; C1-C12-C13-C14 59°; C12-C13-C14-N15 49°; C2 on C3 equatorial; C7 on C6 equatorial; C9 on C10 equatorial, 2.19
5: C1-C2-C3-C4 -104°; C2-C1-C12-C13 -111°; C1-C12-C13-C14 -60°; C12-C13-C14-N15 116°; C2 on C3 equatorial; C7 on C6 equatorial; C9 on C10 equatorial, 2.68

**C(=C/[C@@H]1CC[C@H]2CCC[C@H]2N1)/CCc1nn[nH]n1**

1: C1-C2-C3-C4 -120°; C2-C1-C12-C13 107°; C1-C12-C13-C14 179°; C12-C13-C14-N15 80°; C2 on C3 equatorial; C7 on C6 equatorial; C9 on C10 axial, 0.00
2: C1-C2-C3-C4 -162°; C2-C1-C12-C13 -97°; C1-C12-C13-C14 179°; C12-C13-C14-N15 -68°; C2 on C3 equatorial; C7 on C6 equatorial; C9 on C10 axial, 0.49
3: C1-C2-C3-C4 -116°; C2-C1-C12-C13 112°; C1-C12-C13-C14 63°; C12-C13-C14-N15 -108°; C2 on C3 equatorial; C7 on C6 equatorial; C9 on C10 axial, 0.85
4: C1-C2-C3-C4 -111°; C2-C1-C12-C13 -143°; C1-C12-C13-C14 -66°; C12-C13-C14-N15 120°; C2 on C3 equatorial; C7 on C6 equatorial; C9 on C10 axial, 1.00

**CSCC(=O)NCB(O)O**

1: C1-S2-C3-C4 -70°; S2-C3-C4-O5 158°; C3-C4-N6-C7 -172°; C4-N6-C7-B8 -65°; N6-C7-B8-O9 47°; hydrogen bond O9-H···O5 1.79 Å, 0.00
2: C1-S2-C3-C4 157°; S2-C3-C4-O5 155°; C3-C4-N6-C7 -172°; C4-N6-C7-B8 -63°; N6-C7-B8-O9 46°; hydrogen bond O9-H···O5 1.78 Å, 2.62
3: C1-S2-C3-C4 58°; S2-C3-C4-O5 63°; C3-C4-N6-C7 -177°; C4-N6-C7-B8 -66°; N6-C7-B8-O9 -132°; hydrogen bond O10-H···O5 1.80 Å, 3.46
4: C1-S2-C3-C4 66°; S2-C3-C4-O5 72°; C3-C4-N6-C7 -177°; C4-N6-C7-B8 -64°; N6-C7-B8-O9 -135°; hydrogen bond O10-H···O5 1.79 Å, 3.54